Molecules relaxed and distorted, calculated positions (Å). Atoms in the order of the SMILES, hydrogens last

CC(=O)[C@@H]1C=CCC[C@H]1C=O:

1.003 eV higher:
atom x y z
C1 -1.186 -0.971 2.681
C2 -1.208 -0.119 1.444
O3 -2.083 0.687 1.226
C4 -0.051 -0.322 0.467
C5 1.098 0.563 0.882
C6 1.798 1.311 0.027
C7 1.363 1.322 -1.349
C8 0.713 0.129 -1.889
C9 -0.489 -0.029 -0.957
C10 -1.427 -1.090 -1.464
O11 -1.781 -2.051 -0.820
H12 -1.428 -1.994 2.385
H13 -0.191 -0.989 3.125
H14 -1.918 -0.616 3.400
H15 0.255 -1.369 0.547
H16 1.344 0.593 1.937
H17 2.588 1.945 0.409
H18 1.052 2.253 -1.731
H19 2.508 1.321 -1.983
H20 1.318 -0.781 -1.849
H21 0.380 0.253 -2.920
H22 -1.057 0.907 -0.962
H23 -1.787 -0.948 -2.499

Relaxed:
atom x y z
C1 -1.186 -0.971 2.681
C2 -1.208 -0.119 1.444
O3 -2.083 0.687 1.226
C4 -0.051 -0.322 0.467
C5 1.098 0.563 0.882
C6 1.798 1.311 0.027
C7 1.554 1.321 -1.455
C8 0.713 0.129 -1.889
C9 -0.489 -0.029 -0.957
C10 -1.427 -1.090 -1.464
O11 -1.781 -2.051 -0.820
H12 -1.428 -1.994 2.385
H13 -0.191 -0.989 3.125
H14 -1.918 -0.616 3.400
H15 0.255 -1.369 0.547
H16 1.344 0.593 1.937
H17 2.588 1.945 0.409
H18 1.052 2.253 -1.731
H19 2.508 1.321 -1.983
H20 1.318 -0.781 -1.849
H21 0.380 0.253 -2.920
H22 -1.057 0.907 -0.962
H23 -1.787 -0.948 -2.499

O=C(O)/C=N/OC(=O)CCCl:

3.903 eV higher:
atom x y z
O1 -3.180 3.650 0.918
C2 -2.779 2.548 0.637
O3 -3.745 1.678 0.124
C4 -1.314 1.994 0.576
N5 -1.281 0.930 0.172
O6 0.122 0.556 0.195
C7 0.443 -0.698 -0.306
O8 -0.365 -1.398 -0.473
C9 1.966 -1.054 -0.075
C10 2.189 -2.295 -0.596
Cl11 3.924 -2.721 -0.587
H12 -3.229 0.881 0.093
H13 -0.570 2.716 0.864
H14 2.311 -0.254 -0.901
H15 2.115 -0.856 0.847
H16 1.587 -3.115 0.039
H17 1.837 -2.588 -1.652

Relaxed:
atom x y z
O1 -3.097 3.670 0.956
C2 -2.814 2.561 0.601
O3 -3.722 1.674 0.188
C4 -1.395 2.087 0.591
N5 -1.200 0.896 0.190
O6 0.153 0.572 0.219
C7 0.385 -0.721 -0.212
O8 -0.466 -1.476 -0.563
C9 1.862 -0.989 -0.160
C10 2.158 -2.404 -0.608
Cl11 3.913 -2.704 -0.538
H12 -3.265 0.853 -0.051
H13 -0.616 2.765 0.916
H14 2.373 -0.263 -0.793
H15 2.215 -0.819 0.858
H16 1.677 -3.133 0.035
H17 1.840 -2.571 -1.631